**Calculated proton affinities (isolated molecules, 298.15 K, machine-learned potential, ±3 kJ/mol)**

CC(=O)c1cccc(C(=O)NCC(N)=O)c1

ion formed	atom	proton affinity (kJ/mol)
CC(=O)c1cccc(C(=[OH+])NCC(N)=O)c1	O	899.6
CC(=[OH+])c1cccc(C(=O)NCC(N)=O)c1	O	865.6

CC(=O)c1cccc(C(=O)NCC2CC2)c1

ion formed	atom	proton affinity (kJ/mol)
CC(=O)c1cccc(C(=[OH+])NCC2CC2)c1	O	916.7
CC(=[OH+])c1cccc(C(=O)NCC2CC2)c1	O	859.5

CC(=O)c1cccc(C(=O)NCCN)c1

ion formed	atom	proton affinity (kJ/mol)
CC(=O)c1cccc(C(=O)NCC[NH3+])c1	N	973.8
CC(=O)c1cccc(C(=[OH+])NCCN)c1	O	930.8
CC(=[OH+])c1cccc(C(=O)NCCN)c1	O	870.2

CC(=O)c1cccc(C(=O)NCF)c1

ion formed	atom	proton affinity (kJ/mol)
CC(=O)c1cccc(C(=[OH+])NCF)c1	O	869.0
CC(=[OH+])c1cccc(C(=O)NCF)c1	O	845.2